**Computed electron affinities of radicals (isolated molecules, 298.15 K, from a machine-learned potential, ±2 kJ/mol)**

radical: anion; electron affinity (kJ/mol)
CN(Cc1ccccc1)C(=O)[CH]O: CN(Cc1ccccc1)C(=O)[CH-]O; 125
CN(Cc1cccs1)C(=O)[CH]C1CC1: CN(Cc1cccs1)C(=O)[CH-]C1CC1; 155
CN(Cc1ccco1)C(=O)[CH]S: CN(Cc1ccco1)C(=O)[CH-]S; 158
CN(Cc1ccco1)C(=O)[CH]CCO: CN(Cc1ccco1)C(=O)[CH-]CCO; 201
CN(Cc1ccco1)C(=O)[CH]c1ccc(Cl)cc1: CN(Cc1ccco1)C(=O)[CH-]c1ccc(Cl)cc1; 213
[CH2]S(=O)(=O)CC(=O)N(C)Cc1ccccc1: [CH2-]S(=O)(=O)CC(=O)N(C)Cc1ccccc1; 236
CN(Cc1ccco1)C(=O)CCC[O]: CN(Cc1ccco1)C(=O)CCC[O-]; 240
CN(Cc1ccccc1)C(=O)C[O]: CN(Cc1ccccc1)C(=O)C[O-]; 251
CN(Cc1ccco1)C(=O)C[S]: CN(Cc1ccco1)C(=O)C[S-]; 252
CN(Cc1ccccc1)C(=O)[CH]S(C)(=O)=O: CN(Cc1ccccc1)C(=O)[CH-]S(C)(=O)=O; 293